**Geometry of CC(=O)/C=C/C=C/C=C/Cc1ccccc1, C15H16O, calculated (gas phase, Å, at the energy minimum)**

32
C15H16O
C -0.95 -4.74 3.82
C -1.93 -4.48 2.70
O -2.89 -5.21 2.53
C -1.71 -3.35 1.79
C -0.68 -2.48 1.89
C -0.47 -1.37 0.98
C 0.56 -0.52 1.09
C 0.78 0.59 0.19
C 1.81 1.44 0.31
C 2.08 2.61 -0.60
C 1.10 2.76 -1.73
C -0.07 3.51 -1.56
C -1.00 3.60 -2.59
C -0.78 2.95 -3.79
C 0.38 2.21 -3.97
C 1.31 2.11 -2.94
H 0.05 -4.91 3.42
H -0.89 -3.88 4.48
H -1.27 -5.61 4.37
H -2.45 -3.24 1.00
H 0.05 -2.60 2.68
H -1.20 -1.24 0.19
H 1.28 -0.66 1.89
H 0.07 0.72 -0.62
H 2.51 1.30 1.12
H 2.09 3.52 0.01
H 3.09 2.51 -1.00
H -0.25 4.01 -0.62
H -1.90 4.19 -2.44
H -1.50 3.03 -4.59
H 0.56 1.70 -4.91
H 2.21 1.53 -3.08

Rotational constants (GHz): 1.155, 0.151, 0.140